Calculated effects of one substituent (isolated molecules, 298.15 K, ±0.5 kcal/mol):

Bond dissociation enthalpy:

{"substituent": "carbamoyl", "molecule": "C#Cc1cncc(C(N)=O)c1", "product": "C#Cc1cn[c]c(C(N)=O)c1 + [H]", "bond_dissociation_enthalpy_kcal_per_mol": 105.2}
{"substituent": "tert-butyl", "molecule": "C#Cc1cncc(C(C)(C)C)c1", "product": "C#Cc1cn[c]c(C(C)(C)C)c1 + [H]", "bond_dissociation_enthalpy_kcal_per_mol": 105.8}
{"substituent": "methoxy", "molecule": "C#Cc1cncc(OC)c1", "product": "C#Cc1cn[c]c(OC)c1 + [H]", "bond_dissociation_enthalpy_kcal_per_mol": 106.1}
{"substituent": "acetamido", "molecule": "C#Cc1cncc(NC(C)=O)c1", "product": "C#Cc1cn[c]c(NC(C)=O)c1 + [H]", "bond_dissociation_enthalpy_kcal_per_mol": 106.2}
{"substituent": "amino", "molecule": "C#Cc1cncc(N)c1", "product": "C#Cc1cn[c]c(N)c1 + [H]", "bond_dissociation_enthalpy_kcal_per_mol": 106.7}
{"substituent": "vinyl", "molecule": "C#Cc1cncc(C=C)c1", "product": "C#Cc1cn[c]c(C=C)c1 + [H]", "bond_dissociation_enthalpy_kcal_per_mol": 106.7}
{"substituent": "isopropyl", "molecule": "C#Cc1cncc(C(C)C)c1", "product": "C#Cc1cn[c]c(C(C)C)c1 + [H]", "bond_dissociation_enthalpy_kcal_per_mol": 106.8}
{"substituent": "aminomethyl", "molecule": "C#Cc1cncc(CN)c1", "product": "C#Cc1cn[c]c(CN)c1 + [H]", "bond_dissociation_enthalpy_kcal_per_mol": 107.2}
{"substituent": "methyl", "molecule": "C#Cc1cncc(C)c1", "product": "C#Cc1cn[c]c(C)c1 + [H]", "bond_dissociation_enthalpy_kcal_per_mol": 107.2}
{"substituent": "hydroxymethyl", "molecule": "C#Cc1cncc(CO)c1", "product": "C#Cc1cn[c]c(CO)c1 + [H]", "bond_dissociation_enthalpy_kcal_per_mol": 107.2}
{"substituent": "mercapto", "molecule": "C#Cc1cncc(S)c1", "product": "C#Cc1cn[c]c(S)c1 + [H]", "bond_dissociation_enthalpy_kcal_per_mol": 107.5}
{"substituent": "cyclopropyl", "molecule": "C#Cc1cncc(C2CC2)c1", "product": "C#Cc1cn[c]c(C2CC2)c1 + [H]", "bond_dissociation_enthalpy_kcal_per_mol": 107.5}
{"substituent": "benzyl", "molecule": "C#Cc1cncc(Cc2ccccc2)c1", "product": "C#Cc1cn[c]c(Cc2ccccc2)c1 + [H]", "bond_dissociation_enthalpy_kcal_per_mol": 107.6}
{"substituent": "H", "molecule": "C#Cc1cccnc1", "product": "C#Cc1cc[c]nc1 + [H]", "bond_dissociation_enthalpy_kcal_per_mol": 107.8}
{"substituent": "trifluoromethyl", "molecule": "C#Cc1cncc(C(F)(F)F)c1", "product": "C#Cc1cn[c]c(C(F)(F)F)c1 + [H]", "bond_dissociation_enthalpy_kcal_per_mol": 108.5}
{"substituent": "fluoro", "molecule": "C#Cc1cncc(F)c1", "product": "C#Cc1cn[c]c(F)c1 + [H]", "bond_dissociation_enthalpy_kcal_per_mol": 108.6}
{"substituent": "methoxycarbonyl", "molecule": "C#Cc1cncc(C(=O)OC)c1", "product": "C#Cc1cn[c]c(C(=O)OC)c1 + [H]", "bond_dissociation_enthalpy_kcal_per_mol": 108.6}
{"substituent": "carboxy", "molecule": "C#Cc1cncc(C(=O)O)c1", "product": "C#Cc1cn[c]c(C(=O)O)c1 + [H]", "bond_dissociation_enthalpy_kcal_per_mol": 108.8}
{"substituent": "cyano", "molecule": "C#Cc1cncc(C#N)c1", "product": "C#Cc1cn[c]c(C#N)c1 + [H]", "bond_dissociation_enthalpy_kcal_per_mol": 109.1}
{"substituent": "nitro", "molecule": "C#Cc1cncc([N+](=O)[O-])c1", "product": "C#Cc1cn[c]c([N+](=O)[O-])c1 + [H]", "bond_dissociation_enthalpy_kcal_per_mol": 109.8}

{"substituent": "phenyl", "molecule": "OCCCCc1ccccc1", "product": "[CH2]CCO + [CH2]c1ccccc1", "bond_dissociation_enthalpy_kcal_per_mol": 77.4}
{"substituent": "methylthio", "molecule": "CSCCCCO", "product": "[CH2]SC + [CH2]CCO", "bond_dissociation_enthalpy_kcal_per_mol": 81.7}
{"substituent": "formyl", "molecule": "O=CCCCCO", "product": "[CH2]C=O + [CH2]CCO", "bond_dissociation_enthalpy_kcal_per_mol": 82.8}
{"substituent": "mercapto", "molecule": "OCCCCS", "product": "[CH2]CCO + [CH2]S", "bond_dissociation_enthalpy_kcal_per_mol": 83.3}
{"substituent": "cyclopropyl", "molecule": "OCCCCC1CC1", "product": "[CH2]CCO + [CH2]C1CC1", "bond_dissociation_enthalpy_kcal_per_mol": 86.1}
{"substituent": "methoxycarbonyl", "molecule": "COC(=O)CCCCO", "product": "[CH2]C(=O)OC + [CH2]CCO", "bond_dissociation_enthalpy_kcal_per_mol": 86.2}
{"substituent": "acetamido", "molecule": "CC(=O)NCCCCO", "product": "[CH2]NC(C)=O + [CH2]CCO", "bond_dissociation_enthalpy_kcal_per_mol": 86.7}
{"substituent": "carboxy", "molecule": "O=C(O)CCCCO", "product": "[CH2]C(=O)O + [CH2]CCO", "bond_dissociation_enthalpy_kcal_per_mol": 88.1}
{"substituent": "methoxy", "molecule": "COCCCCO", "product": "[CH2]OC + [CH2]CCO", "bond_dissociation_enthalpy_kcal_per_mol": 88.6}
{"substituent": "isopropyl", "molecule": "CC(C)CCCCO", "product": "[CH2]C(C)C + [CH2]CCO", "bond_dissociation_enthalpy_kcal_per_mol": 88.7}
{"substituent": "tert-butyl", "molecule": "CC(C)(C)CCCCO", "product": "[CH2]C(C)(C)C + [CH2]CCO", "bond_dissociation_enthalpy_kcal_per_mol": 88.8}
{"substituent": "chloro", "molecule": "OCCCCCl", "product": "[CH2]CCO + [CH2]Cl", "bond_dissociation_enthalpy_kcal_per_mol": 89.1}
{"substituent": "benzyl", "molecule": "OCCCCCc1ccccc1", "product": "[CH2]CCO + [CH2]Cc1ccccc1", "bond_dissociation_enthalpy_kcal_per_mol": 89.4}
{"substituent": "carbamoyl", "molecule": "NC(=O)CCCCO", "product": "[CH2]C(N)=O + [CH2]CCO", "bond_dissociation_enthalpy_kcal_per_mol": 89.5}
{"substituent": "hydroxymethyl", "molecule": "OCCCCCO", "product": "[CH2]CO + [CH2]CCO", "bond_dissociation_enthalpy_kcal_per_mol": 89.9}
{"substituent": "acetoxy", "molecule": "CC(=O)OCCCCO", "product": "[CH2]OC(C)=O + [CH2]CCO", "bond_dissociation_enthalpy_kcal_per_mol": 89.9}
{"substituent": "bromo", "molecule": "OCCCCBr", "product": "[CH2]CCO + [CH2]Br", "bond_dissociation_enthalpy_kcal_per_mol": 90.4}
{"substituent": "aminomethyl", "molecule": "NCCCCCO", "product": "[CH2]CN + [CH2]CCO", "bond_dissociation_enthalpy_kcal_per_mol": 90.7}
{"substituent": "nitro", "molecule": "O=[N+]([O-])CCCCO", "product": "[CH2][N+](=O)[O-] + [CH2]CCO", "bond_dissociation_enthalpy_kcal_per_mol": 92.0}
{"substituent": "methylsulfonyl", "molecule": "CS(=O)(=O)CCCCO", "product": "[CH2]S(C)(=O)=O + [CH2]CCO", "bond_dissociation_enthalpy_kcal_per_mol": 95.1}

Exchange of bromine for amino with N:

{"substituent": "trifluoromethoxy", "molecule": "FC(F)(F)OCCC(Br)Br", "product": "NC(Br)CCOC(F)(F)F + Br", "reaction_enthalpy_kcal_per_mol": -4.8}
{"substituent": "fluoro", "molecule": "FCCC(Br)Br", "product": "NC(Br)CCF + Br", "reaction_enthalpy_kcal_per_mol": -4.7}
{"substituent": "ethynyl", "molecule": "C#CCCC(Br)Br", "product": "C#CCCC(N)Br + Br", "reaction_enthalpy_kcal_per_mol": -4.4}
{"substituent": "H", "molecule": "CCC(Br)Br", "product": "CCC(N)Br + Br", "reaction_enthalpy_kcal_per_mol": -4.2}
{"substituent": "carboxymethyl", "molecule": "O=C(O)CCCC(Br)Br", "product": "NC(Br)CCCC(=O)O + Br", "reaction_enthalpy_kcal_per_mol": -4.2}
{"substituent": "4-aminophenyl", "molecule": "Nc1ccc(CCC(Br)Br)cc1", "product": "Nc1ccc(CCC(N)Br)cc1 + Br", "reaction_enthalpy_kcal_per_mol": -4.1}
{"substituent": "allyl", "molecule": "C=CCCCC(Br)Br", "product": "C=CCCCC(N)Br + Br", "reaction_enthalpy_kcal_per_mol": -3.7}